Bond strengths, calculated (gas phase, 298.15 K, some bonds left out, ±0.5 kcal/mol)

OCCC1CCCS1

bond: radicals formed, bond dissociation enthalpy (kcal/mol)
O-H: [O]CCC1CCCS1 + [H], 104.8
C-H: OCCC1[CH]CCS1 + [H], 98.8
C-H: OCCC1C[CH]CS1 + [H], 98.0
C-H: OC[CH]C1CCCS1 + [H], 98.0
C-O: [OH] + [CH2]CC1CCCS1, 94.4
C-H: O[CH]CC1CCCS1 + [H], 92.7
C-H: OCCC1CC[CH]S1 + [H], 91.1
C-H: OCC[C]1CCCS1 + [H], 89.6
C-C: [CH2]O + [CH2]C1CCCS1, 85.9
C-C: [CH2]CO + [CH]1CCCS1, 81.6

COC1CCC(CN)N1

N-H: COC1CCC(C[NH])N1 + [H], 100.3
C-H: COC1[CH]CC(CN)N1 + [H], 100.1
C-H: COC1C[CH]C(CN)N1 + [H], 98.0
N-H: COC1CCC(CN)[N]1 + [H], 96.7
C-H: [CH2]OC1CCC(CN)N1 + [H], 95.9
C-H: CO[C]1CCC(CN)N1 + [H], 94.7
C-H: COC1CC[C](CN)N1 + [H], 92.0
C-H: COC1CCC([CH]N)N1 + [H], 91.9
C-N: [CH2]C1CCC(OC)N1 + [NH2], 87.2
C-O: C[O] + NCC1CC[CH]N1, 85.0
C-O: [CH3] + NCC1CCC([O])N1, 81.7
C-C: COC1CC[CH]N1 + [CH2]N, 77.7

NC(=O)c1nnc[nH]1

C-H: NC(=O)c1nn[c][nH]1 + [H], 119.6
N-H: [NH]C(=O)c1nnc[nH]1 + [H], 117.1
C-C: N[C]=O + [c]1nnc[nH]1, 112.2
N-H: NC(=O)C1=NN=C[N]1 + [H], 109.9
C-N: [NH2] + O=[C]c1nnc[nH]1, 106.8

CNC(=O)CCC(=O)O

O-H: CNC(=O)CCC([O])=O + [H], 110.4
C-O: CNC(=O)CC[C]=O + [OH], 110.1
N-H: C[N]C(=O)CCC(=O)O + [H], 106.6
C-N: C[NH] + O=[C]CCC(=O)O, 98.0
C-N: [CH3] + [NH]C(=O)CCC(=O)O, 95.5
C-C: [CH2]CC(=O)NC + O=[C]O, 94.5
C-H: CNC(=O)[CH]CC(=O)O + [H], 94.3
C-H: CNC(=O)C[CH]C(=O)O + [H], 93.5
C-H: [CH2]NC(=O)CCC(=O)O + [H], 93.4
C-C: CN[C]=O + [CH2]CC(=O)O, 89.2
C-C: [CH2]C(=O)NC + [CH2]C(=O)O, 84.3

COc1cscc1CO

C-H: COc1[c]scc1CO + [H], 118.5
C-H: COc1cs[c]c1CO + [H], 117.8
O-H: COc1cscc1C[O] + [H], 105.7
C-O: C[O] + OCc1[c]csc1, 104.4
C-C: COc1[c]csc1 + [CH2]O, 104.4
C-H: [CH2]Oc1cscc1CO + [H], 98.5
C-H: COc1cscc1[CH]O + [H], 84.6
C-O: [CH2]c1cscc1OC + [OH], 82.1
C-O: [CH3] + [O]c1cscc1CO, 59.8

ON1CCN(Br)CC1

C-H: ON1[CH]CN(Br)CC1 + [H], 96.0
O-H: [O]N1CCN(Br)CC1 + [H], 75.1
N-O: [OH] + BrN1CC[N]CC1, 62.6
Br-N: ON1CC[N]CC1 + [Br], 47.4

CC1CCCC(CN)N1

C-H: [CH2]C1CCCC(CN)N1 + [H], 102.2
C-H: CC1CC[CH]C(CN)N1 + [H], 100.7
C-H: CC1[CH]CCC(CN)N1 + [H], 100.7
N-H: CC1CCCC(C[NH])N1 + [H], 99.5
C-H: CC1C[CH]CC(CN)N1 + [H], 98.9
N-H: CC1CCCC(CN)[N]1 + [H], 95.5
C-H: CC1CCCC([CH]N)N1 + [H], 92.3
C-H: C[C]1CCCC(CN)N1 + [H], 90.9
C-H: CC1CCC[C](CN)N1 + [H], 90.3
C-N: [CH2]C1CCCC(C)N1 + [NH2], 87.4
C-C: [CH3] + NCC1CCC[CH]N1, 83.5
C-C: CC1CCC[CH]N1 + [CH2]N, 77.5

CC(=O)c1nnsn1

C-C: C[C]=O + [c]1nnsn1, 98.1
C-H: [CH2]C(=O)c1nnsn1 + [H], 95.4
C-C: [CH3] + O=[C]c1nnsn1, 88.9